**Computed heats of reaction (gas phase, 298.15 K, machine-learned potential, ±0.6 kcal/mol)**

reaction	type	reaction enthalpy (kcal/mol)	ΔG (kcal/mol)
NCC(F)(F)n1ncnn1 + ClCl (chlorine) -> NCC(F)(F)n1nnc(Cl)n1 + Cl (hydrogen chloride)	chlorination of the aromatic ring	-24.5	-23.9
NCC(F)C1SCCS1 + C (methane) -> CC1SCCS1 + NCCF	exchange of groups with methane	6.4	4.0